## Bonds broken and formed, computed (isolated molecules, 298.15 K, bond dissociation enthalpies in kJ/mol, machine-learned potential, ±2 kJ/mol)

CC(C)(C)CC=NCC(=O)O + OO -> CC(C)(C)CC=NO + O=C(O)CO
Broken: N-C in CC(C)(C)CC=NCC(=O)O 293, O-O in OO 210
Formed: N-O in CC(C)(C)CC=NO 258, C-O in O=C(O)CO 379
ΔH = 503 - 637 = -134 kJ/mol

CC(C)(C)CC=NCC(F)(F)F + S -> CC(C)(C)CS + C=NCC(F)(F)F
Broken: C-C in CC(C)(C)CC=NCC(F)(F)F 386, S-H in S 380
Formed: C-S in CC(C)(C)CS 316, C-H in C=NCC(F)(F)F 410
ΔH = 766 - 726 = 40 kJ/mol

CC(C)(C)CC=NCF + OO -> CC(C)(C)CC(O)=NCF + O
Broken: C-H in CC(C)(C)CC=NCF 413, O-O in OO 210
Formed: C-O in CC(C)(C)CC(O)=NCF 448, H-O in O 496
ΔH = 623 - 944 = -321 kJ/mol

CC(C)(C)CC=NCN + O -> CC(C)(C)CO + C=NCN
Broken: C-C in CC(C)(C)CC=NCN 377, O-H in O 496
Formed: C-O in CC(C)(C)CO 397, C-H in C=NCN 405
ΔH = 873 - 802 = 71 kJ/mol

CC(C)(C)CC=NCS + ClCl -> CC(C)(C)Cl + SCN=CCCl
Broken: C-C in CC(C)(C)CC=NCS 316, Cl-Cl in ClCl 242
Formed: C-Cl in CC(C)(C)Cl 357, C-Cl in SCN=CCCl 299
ΔH = 558 - 656 = -98 kJ/mol